Heats of reaction, calculated (gas phase, 298.15 K, ±4 kJ/mol):

reaction: reaction enthalpy (kJ/mol)
- CC(C)(C)C(N)(O)CCc1ccccc1 + O[N+](=O)[O-] ⇌ CC(C)(C)C(N)(O)CCc1ccccc1[N+](=O)[O-] + O: -126.9
- CC(C)(C)C(N)(O)CCc1ccccc1 + C ⇌ CCC(N)(O)C(C)(C)C + Cc1ccccc1: 11.7